**Bond dissociation enthalpies, computed (gas phase, 298.15 K, ±0.02 eV)**

C=CCOc1cccc(C#N)c1:

bond: radicals formed | bond dissociation enthalpy (eV)
C-C: C=CCOc1c[c]ccc1 + [C]#N | 5.798
C-H: C=CCOc1cc[c]c(C#N)c1 + hydrogen atom, [H] | 5.007
C-H: C=CCOc1[c]c(C#N)ccc1 + hydrogen atom, [H] | 4.966
C-H: C=CCOc1c[c]cc(C#N)c1 + hydrogen atom, [H] | 4.915
C-H: C=CCOc1[c]ccc(C#N)c1 + hydrogen atom, [H] | 4.913
C-H: [CH]=CCOc1cccc(C#N)c1 + hydrogen atom, [H] | 4.835
C-H: C=[C]COc1cccc(C#N)c1 + hydrogen atom, [H] | 4.733
C-O: C=CC[O] + N#Cc1c[c]ccc1 | 4.457
C-C: vinyl radical, [CH]=C + [CH2]Oc1cccc(C#N)c1 | 4.274
C-H: C=C[CH]Oc1cccc(C#N)c1 + hydrogen atom, [H] | 3.583
C-O: allyl radical, [CH2]C=C + N#Cc1cccc([O])c1 | 2.363

C=CCOc1cccc(C(=O)OC)c1:

C-H: C=CCOc1cc[c]c(C(=O)OC)c1 + hydrogen atom, [H] | 4.973
C-H: C=CCOc1[c]c(C(=O)OC)ccc1 + hydrogen atom, [H] | 4.938
C-H: C=CCOc1[c]ccc(C(=O)OC)c1 + hydrogen atom, [H] | 4.913
C-H: C=CCOc1c[c]cc(C(=O)OC)c1 + hydrogen atom, [H] | 4.898
C-H: [CH]=CCOc1cccc(C(=O)OC)c1 + hydrogen atom, [H] | 4.865
C-H: C=[C]COc1cccc(C(=O)OC)c1 + hydrogen atom, [H] | 4.741
C-C: C=CCOc1c[c]ccc1 + CO[C]=O | 4.683
C-O: C=CC[O] + COC(=O)c1c[c]ccc1 | 4.448
C-O: C=CCOc1cccc([C]=O)c1 + methoxy radical, C[O] | 4.359
C-H: [CH2]OC(=O)c1cccc(OCC=C)c1 + hydrogen atom, [H] | 4.299
C-C: vinyl radical, [CH]=C + [CH2]Oc1cccc(C(=O)OC)c1 | 4.266
C-O: C=CCOc1cccc(C([O])=O)c1 + methyl radical, [CH3] | 3.798
C-H: C=C[CH]Oc1cccc(C(=O)OC)c1 + hydrogen atom, [H] | 3.570
C-O: allyl radical, [CH2]C=C + COC(=O)c1cccc([O])c1 | 2.304

C=CCOc1cccc(C(C)C)c1:

C-H: C=CCOc1cc[c]c(C(C)C)c1 + hydrogen atom, [H] | 4.901
C-H: C=CCOc1[c]ccc(C(C)C)c1 + hydrogen atom, [H] | 4.893
C-H: C=CCOc1c[c]cc(C(C)C)c1 + hydrogen atom, [H] | 4.867
C-H: C=CCOc1[c]c(C(C)C)ccc1 + hydrogen atom, [H] | 4.850
C-H: [CH]=CCOc1cccc(C(C)C)c1 + hydrogen atom, [H] | 4.839
C-H: C=[C]COc1cccc(C(C)C)c1 + hydrogen atom, [H] | 4.712
C-O: C=CC[O] + CC(C)c1c[c]ccc1 | 4.412
C-H: [CH2]C(C)c1cccc(OCC=C)c1 + hydrogen atom, [H] | 4.400
C-C: C=CCOc1c[c]ccc1 + isopropyl radical, C[CH]C | 4.363
C-C: vinyl radical, [CH]=C + [CH2]Oc1cccc(C(C)C)c1 | 4.238
C-H: C=CCOc1cccc([C](C)C)c1 + hydrogen atom, [H] | 3.763
C-H: C=C[CH]Oc1cccc(C(C)C)c1 + hydrogen atom, [H] | 3.543
C-C: C=CCOc1cccc([CH]C)c1 + methyl radical, [CH3] | 3.317
C-O: allyl radical, [CH2]C=C + CC(C)c1cccc([O])c1 | 2.219

C=CCOc1cccc(C(F)(F)F)c1:

C-F: C=CCOc1cccc([C](F)F)c1 + fluorine atom, [F] | 5.171
C-H: C=CCOc1cc[c]c(C(F)(F)F)c1 + hydrogen atom, [H] | 4.991
C-H: C=CCOc1[c]c(C(F)(F)F)ccc1 + hydrogen atom, [H] | 4.947
C-H: C=CCOc1c[c]cc(C(F)(F)F)c1 + hydrogen atom, [H] | 4.911
C-H: C=CCOc1[c]ccc(C(F)(F)F)c1 + hydrogen atom, [H] | 4.910
C-H: [CH]=CCOc1cccc(C(F)(F)F)c1 + hydrogen atom, [H] | 4.843
C-C: C=CCOc1c[c]ccc1 + F[C](F)F | 4.793
C-H: C=[C]COc1cccc(C(F)(F)F)c1 + hydrogen atom, [H] | 4.729
C-O: C=CC[O] + FC(F)(F)c1c[c]ccc1 | 4.453
C-C: vinyl radical, [CH]=C + [CH2]Oc1cccc(C(F)(F)F)c1 | 4.267
C-H: C=C[CH]Oc1cccc(C(F)(F)F)c1 + hydrogen atom, [H] | 3.575
C-O: allyl radical, [CH2]C=C + [O]c1cccc(C(F)(F)F)c1 | 2.323

C=CCOc1cccc(C(N)=O)c1:

C-H: C=CCOc1[c]ccc(C(N)=O)c1 + hydrogen atom, [H] | 4.922
C-H: C=CCOc1c[c]cc(C(N)=O)c1 + hydrogen atom, [H] | 4.894
C-H: C=CCOc1cc[c]c(C(N)=O)c1 + hydrogen atom, [H] | 4.851
C-H: [CH]=CCOc1cccc(C(N)=O)c1 + hydrogen atom, [H] | 4.841
C-H: C=CCOc1[c]c(C(N)=O)ccc1 + hydrogen atom, [H] | 4.825
N-H: C=CCOc1cccc(C([NH])=O)c1 + hydrogen atom, [H] | 4.794
C-H: C=[C]COc1cccc(C(N)=O)c1 + hydrogen atom, [H] | 4.735
C-O: C=CC[O] + NC(=O)c1c[c]ccc1 | 4.457
C-C: C=CCOc1c[c]ccc1 + N[C]=O | 4.379
C-C: vinyl radical, [CH]=C + [CH2]Oc1cccc(C(N)=O)c1 | 4.268
C-N: C=CCOc1cccc([C]=O)c1 + amino radical, [NH2] | 4.258
C-H: C=C[CH]Oc1cccc(C(N)=O)c1 + hydrogen atom, [H] | 3.578
C-O: allyl radical, [CH2]C=C + NC(=O)c1cccc([O])c1 | 2.289

C=CCOc1cccc(C)c1:

C-H: C=CCOc1cc[c]c(C)c1 + hydrogen atom, [H] | 4.924
C-H: C=CCOc1[c]ccc(C)c1 + hydrogen atom, [H] | 4.892
C-H: C=CCOc1[c]c(C)ccc1 + hydrogen atom, [H] | 4.877
C-H: C=CCOc1c[c]cc(C)c1 + hydrogen atom, [H] | 4.871
C-H: [CH]=CCOc1cccc(C)c1 + hydrogen atom, [H] | 4.838
C-H: C=[C]COc1cccc(C)c1 + hydrogen atom, [H] | 4.724
C-C: C=CCOc1c[c]ccc1 + methyl radical, [CH3] | 4.466
C-O: C=CC[O] + Cc1c[c]ccc1 | 4.411
C-C: vinyl radical, [CH]=C + [CH2]Oc1cccc(C)c1 | 4.240
C-H: [CH2]c1cccc(OCC=C)c1 + hydrogen atom, [H] | 3.879
C-H: C=C[CH]Oc1cccc(C)c1 + hydrogen atom, [H] | 3.544
C-O: allyl radical, [CH2]C=C + Cc1cccc([O])c1 | 2.214

C=CCOc1cccc(C2CC2)c1:

C-H: C=CCOc1cc[c]c(C2CC2)c1 + hydrogen atom, [H] | 4.932
C-H: C=CCOc1[c]ccc(C2CC2)c1 + hydrogen atom, [H] | 4.902
C-H: C=CCOc1c[c]cc(C2CC2)c1 + hydrogen atom, [H] | 4.878
C-C: C=CCOc1c[c]ccc1 + [CH]1CC1 | 4.878
C-H: C=CCOc1[c]c(C2CC2)ccc1 + hydrogen atom, [H] | 4.859
C-H: [CH]=CCOc1cccc(C2CC2)c1 + hydrogen atom, [H] | 4.840
C-H: C=[C]COc1cccc(C2CC2)c1 + hydrogen atom, [H] | 4.716
C-H: C=CCOc1cccc(C2[CH]C2)c1 + hydrogen atom, [H] | 4.700
C-O: C=CC[O] + [c]1cccc(C2CC2)c1 | 4.416
C-C: vinyl radical, [CH]=C + [CH2]Oc1cccc(C2CC2)c1 | 4.240
C-H: C=CCOc1cccc([C]2CC2)c1 + hydrogen atom, [H] | 4.230
C-H: C=C[CH]Oc1cccc(C2CC2)c1 + hydrogen atom, [H] | 3.587
C-O: allyl radical, [CH2]C=C + [O]c1cccc(C2CC2)c1 | 2.227

C=CCOc1cccc(CO)c1:

C-H: C=CCOc1cc[c]c(CO)c1 + hydrogen atom, [H] | 4.932
C-H: C=CCOc1[c]c(CO)ccc1 + hydrogen atom, [H] | 4.915
C-H: C=CCOc1[c]ccc(CO)c1 + hydrogen atom, [H] | 4.905
C-H: C=CCOc1c[c]cc(CO)c1 + hydrogen atom, [H] | 4.885
C-H: [CH]=CCOc1cccc(CO)c1 + hydrogen atom, [H] | 4.851
C-H: C=[C]COc1cccc(CO)c1 + hydrogen atom, [H] | 4.763
O-H: C=CCOc1cccc(C[O])c1 + hydrogen atom, [H] | 4.553
C-O: C=CC[O] + OCc1c[c]ccc1 | 4.429
C-C: C=CCOc1c[c]ccc1 + [CH2]O | 4.304
C-C: vinyl radical, [CH]=C + [CH2]Oc1cccc(CO)c1 | 4.253
C-H: C=CCOc1cccc([CH]O)c1 + hydrogen atom, [H] | 3.648
C-H: C=C[CH]Oc1cccc(CO)c1 + hydrogen atom, [H] | 3.556
C-O: [CH2]c1cccc(OCC=C)c1 + hydroxyl radical, [OH] | 3.536
C-O: allyl radical, [CH2]C=C + [O]c1cccc(CO)c1 | 2.245